## Bonds broken and formed, calculated (isolated molecules, 298.15 K, bond dissociation enthalpies in kcal/mol, from a machine-learned potential, ±0.5 kcal/mol)

O=NCCCO + chlorine (ClCl) -> OCCl + O=NCCCl: ΔH -21.8 kcal/mol
  broken: C-C in O=NCCCO 85.5, Cl-Cl in chlorine (ClCl) 57.8
  formed: C-Cl in OCCl 83.2, C-Cl in O=NCCCl 81.9